Calculated reaction energies (gas phase, 298.15 K, ±3 kJ/mol)

| reaction | type | heat of reaction (kJ/mol) | Gibbs energy of reaction (kJ/mol) |
| --- | --- | --- | --- |
| CCc1csc(Br)n1 + nitric acid, O[N+](=O)[O-] = CCc1nc(Br)sc1[N+](=O)[O-] + water, O | nitration of the aromatic ring with nitric acid | -100 | -93 |
| CCc1csc(Br)n1 + chlorine, ClCl = ClCCc1csc(Br)n1 + hydrogen chloride, Cl | chlorination of a saturated carbon | -120 | -116 |
| CCc1csc(Br)n1 + chlorine, ClCl = CCc1nc(Br)sc1Cl + hydrogen chloride, Cl | chlorination of the aromatic ring | -104 | -102 |
| CCc1csc(Br)n1 + hydrogen chloride, Cl = CCc1csc(Cl)n1 + hydrogen bromide, Br | exchange of bromine for chlorine | 5 | 5 |
| CCc1csc(C#N)n1 + chlorine, ClCl = CC(Cl)c1csc(C#N)n1 + hydrogen chloride, Cl | chlorination of a saturated carbon | -122 | -118 |
| CCc1csc(C#N)n1 + nitric acid, O[N+](=O)[O-] = CCc1nc(C#N)sc1[N+](=O)[O-] + water, O | nitration of the aromatic ring with nitric acid | -91 | -85 |
| CCc1csc(C#N)n1 + chlorine, ClCl = CCc1nc(C#N)sc1Cl + hydrogen chloride, Cl | chlorination of the aromatic ring | -101 | -99 |
| CCc1csc(C#N)n1 + methane, C = hydrogen cyanide, C#N + CCc1csc(C)n1 | exchange of groups with methane | 10 | 5 |
| CCc1csc(CC)n1 + nitric acid, O[N+](=O)[O-] = CCc1nc(CC)c([N+](=O)[O-])s1 + water, O | nitration of the aromatic ring with nitric acid | -106 | -100 |
| CCc1csc(CC)n1 + methane, C = ethane, CC + CCc1nc(C)cs1 | exchange of groups with methane | 11 | 7 |
| CCc1csc(CC)n1 + chlorine, ClCl = CCc1nc(CCCl)cs1 + hydrogen chloride, Cl | chlorination of a saturated carbon | -121 | -119 |
| CCc1csc(CC)n1 + methane, C = ethane, CC + CCc1csc(C)n1 | exchange of groups with methane | 11 | 6 |
| CCc1csc(Cl)n1 + methane, C = ethane, CC + Cc1csc(Cl)n1 | exchange of groups with methane | 11 | 8 |
| CCc1csc(Cl)n1 + nitric acid, O[N+](=O)[O-] = CCc1nc(Cl)sc1[N+](=O)[O-] + water, O | nitration of the aromatic ring with nitric acid | -100 | -94 |
| CCc1csc(Cl)n1 + chlorine, ClCl = ClCCc1csc(Cl)n1 + hydrogen chloride, Cl | chlorination of a saturated carbon | -120 | -117 |
| CCc1csc(Cl)n1 + chlorine, ClCl = CCc1nc(Cl)sc1Cl + hydrogen chloride, Cl | chlorination of the aromatic ring | -104 | -102 |
| CCc1csc(F)n1 + nitric acid, O[N+](=O)[O-] = CCc1nc(F)sc1[N+](=O)[O-] + water, O | nitration of the aromatic ring with nitric acid | -101 | -95 |
| CCc1csc(F)n1 + methane, C = ethane, CC + Cc1csc(F)n1 | exchange of groups with methane | 11 | 8 |
| CCc1csc(F)n1 + chlorine, ClCl = CC(Cl)c1csc(F)n1 + hydrogen chloride, Cl | chlorination of a saturated carbon | -124 | -120 |
| CCc1csc(F)n1 + chlorine, ClCl = Fc1nc(CCCl)cs1 + hydrogen chloride, Cl | chlorination of a saturated carbon | -120 | -117 |
| CCc1csc(N)n1 + nitric acid, O[N+](=O)[O-] = CCc1nc(N)sc1[N+](=O)[O-] + water, O | nitration of the aromatic ring with nitric acid | -114 | -107 |
| CCc1csc(N)n1 + chlorine, ClCl = Nc1nc(CCCl)cs1 + hydrogen chloride, Cl | chlorination of a saturated carbon | -121 | -119 |
| CCc1csc(N)n1 + chlorine, ClCl = CC(Cl)c1csc(N)n1 + hydrogen chloride, Cl | chlorination of a saturated carbon | -126 | -122 |
| CCc1csc(N)n1 + chlorine, ClCl = CCc1nc(N)sc1Cl + hydrogen chloride, Cl | chlorination of the aromatic ring | -105 | -104 |
| CCc1csc(O)n1 + chlorine, ClCl = CC(Cl)c1csc(O)n1 + hydrogen chloride, Cl | chlorination of a saturated carbon | -124 | -120 |
| CCc1csc(O)n1 + chlorine, ClCl = CCc1nc(O)sc1Cl + hydrogen chloride, Cl | chlorination of the aromatic ring | -105 | -103 |
| CCc1csc(O)n1 + nitric acid, O[N+](=O)[O-] = CCc1nc(O)sc1[N+](=O)[O-] + water, O | nitration of the aromatic ring with nitric acid | -108 | -102 |
| CCc1csc(O)n1 + methane, C = ethane, CC + Cc1csc(O)n1 | exchange of groups with methane | 11 | 7 |
| CCc1csc(S)n1 + methane, C = ethane, CC + Cc1csc(S)n1 | exchange of groups with methane | 11 | 8 |
| CCc1csc(S)n1 + chlorine, ClCl = Sc1nc(CCCl)cs1 + hydrogen chloride, Cl | chlorination of a saturated carbon | -120 | -117 |
| CCc1csc(S)n1 + chlorine, ClCl = CC(Cl)c1csc(S)n1 + hydrogen chloride, Cl | chlorination of a saturated carbon | -124 | -120 |
| CCc1csc(S)n1 + nitric acid, O[N+](=O)[O-] = CCc1nc(S)sc1[N+](=O)[O-] + water, O | nitration of the aromatic ring with nitric acid | -105 | -97 |
| CCc1nc(Br)cs1 + chlorine, ClCl = CCc1nc(Br)c(Cl)s1 + hydrogen chloride, Cl | chlorination of the aromatic ring | -100 | -98 |
| CCc1nc(Br)cs1 + chlorine, ClCl = CC(Cl)c1nc(Br)cs1 + hydrogen chloride, Cl | chlorination of a saturated carbon | -120 | -116 |
| CCc1nc(Br)cs1 + methane, C = ethane, CC + Cc1nc(Br)cs1 | exchange of groups with methane | 12 | 6 |
| CCc1nc(Br)cs1 + hydrogen chloride, Cl = CCc1nc(Cl)cs1 + hydrogen bromide, Br | exchange of bromine for chlorine | 4 | 4 |
| CCc1nc(C#N)cs1 + methane, C = hydrogen cyanide, C#N + CCc1nc(C)cs1 | exchange of groups with methane | 21 | 18 |
| CCc1nc(C#N)cs1 + chlorine, ClCl = CCc1nc(C#N)c(Cl)s1 + hydrogen chloride, Cl | chlorination of the aromatic ring | -98 | -96 |
| CCc1nc(C#N)cs1 + water, O = CCc1nc(C(N)=O)cs1 | addition of water to the C≡N bond | -98 | -52 |
| CCc1nc(C#N)cs1 + nitric acid, O[N+](=O)[O-] = CCc1nc(C#N)c([N+](=O)[O-])s1 + water, O | nitration of the aromatic ring with nitric acid | -81 | -76 |
| CCc1nc(C)cs1 + chlorine, ClCl = CCc1nc(CCl)cs1 + hydrogen chloride, Cl | chlorination of a saturated carbon | -109 | -107 |
| CCc1nc(C)cs1 + chlorine, ClCl = Cc1csc(C(C)Cl)n1 + hydrogen chloride, Cl | chlorination of a saturated carbon | -120 | -116 |
| CCc1nc(C)cs1 + chlorine, ClCl = CCc1nc(C)c(Cl)s1 + hydrogen chloride, Cl | chlorination of the aromatic ring | -105 | -104 |
| CCc1nc(C)cs1 + methane, C = ethane, CC + Cc1csc(C)n1 | exchange of groups with methane | 11 | 6 |
| CCc1nc(C=O)cs1 + hydrogen peroxide, OO = CCc1nc(C(=O)O)cs1 + water, O | oxidation of the C(=O)-H group with hydrogen peroxide | -364 | -357 |
| CCc1nc(C=O)cs1 + chlorine, ClCl = CCc1nc(C=O)c(Cl)s1 + hydrogen chloride, Cl | chlorination of the aromatic ring | -94 | -92 |
| CCc1nc(C=O)cs1 + hydroxylamine, NO = CCc1nc(C=NO)cs1 + water, O | oxime formation | -55 | -48 |
| CCc1nc(C=O)cs1 + chlorine, ClCl = CC(Cl)c1nc(C=O)cs1 + hydrogen chloride, Cl | chlorination of a saturated carbon | -120 | -116 |